**Computed reaction enthalpies from bond strengths (isolated molecules, 298.15 K, bond dissociation enthalpies in kJ/mol, ±2 kJ/mol)**

CC(=O)Nc1coc(N(C)C)n1 + CCl (chloromethane) → C (methane) + CC(=O)Nc1nc(N(C)C)oc1Cl
Broken: H-C in CC(=O)Nc1coc(N(C)C)n1 486.2, C-Cl in CCl (chloromethane) 349.7
Formed: H-C in C (methane) 438.0, C-Cl in CC(=O)Nc1nc(N(C)C)oc1Cl 385.2
ΔH = 835.9 - 823.2 = 12.7 kJ/mol

NCc1cc(C(N)=O)nc(C(=O)O)n1 + ClCl (chlorine) → NC(=O)c1cc(Cl)nc(C(=O)O)n1 + NCCl
Broken: C-C in NCc1cc(C(N)=O)nc(C(=O)O)n1 398.5, Cl-Cl in ClCl (chlorine) 242.0
Formed: C-Cl in NC(=O)c1cc(Cl)nc(C(=O)O)n1 389.6, C-Cl in NCCl 342.8
ΔH = 640.5 - 732.4 = -91.9 kJ/mol

CC(=O)Nc1ccccc1Br + CCl (chloromethane) → CNC(C)=O (N-methylacetamide) + Clc1ccccc1Br
Broken: N-C in CC(=O)Nc1ccccc1Br 468.4, C-Cl in CCl (chloromethane) 349.7
Formed: N-C in CNC(C)=O (N-methylacetamide) 394.4, C-Cl in Clc1ccccc1Br 401.8
ΔH = 818.1 - 796.2 = 21.9 kJ/mol

CC(=NO)C(F)(F)F + Cl (hydrogen chloride) → CC(Cl)=NO + FC(F)F (fluoroform)
Broken: C-C in CC(=NO)C(F)(F)F 419.0, Cl-H in Cl (hydrogen chloride) 431.1
Formed: C-Cl in CC(Cl)=NO 377.4, C-H in FC(F)F (fluoroform) 446.1
ΔH = 850.1 - 823.5 = 26.6 kJ/mol